**Torsional profiles (computed, isolated molecules, the rest relaxed at each angle, atoms numbered as in the SMILES, hydrogens last, ±0.4 kJ/mol)**

CSc1ccco1:

{"c1_s2_c3_c4_angle_degrees": -150, "relative_energy_kj_per_mol": 3.4}
{"c1_s2_c3_c4_angle_degrees": -120, "relative_energy_kj_per_mol": 0.0}
{"c1_s2_c3_c4_angle_degrees": -90, "relative_energy_kj_per_mol": 1.5}
{"c1_s2_c3_c4_angle_degrees": -60, "relative_energy_kj_per_mol": 6.3}
{"c1_s2_c3_c4_angle_degrees": -30, "relative_energy_kj_per_mol": 6.8}
{"c1_s2_c3_c4_angle_degrees": 0, "relative_energy_kj_per_mol": 4.3}
{"c1_s2_c3_c4_angle_degrees": 30, "relative_energy_kj_per_mol": 6.8}
{"c1_s2_c3_c4_angle_degrees": 60, "relative_energy_kj_per_mol": 6.3}
{"c1_s2_c3_c4_angle_degrees": 90, "relative_energy_kj_per_mol": 1.5}
{"c1_s2_c3_c4_angle_degrees": 120, "relative_energy_kj_per_mol": 0.0}
{"c1_s2_c3_c4_angle_degrees": 150, "relative_energy_kj_per_mol": 3.4}
{"c1_s2_c3_c4_angle_degrees": 180, "relative_energy_kj_per_mol": 8.0}

C[C@@H](CF)N=O:

{"c1_c2_n5_o6_angle_degrees": -150, "relative_energy_kj_per_mol": 4.6}
{"c1_c2_n5_o6_angle_degrees": -120, "relative_energy_kj_per_mol": 4.9}
{"c1_c2_n5_o6_angle_degrees": -90, "relative_energy_kj_per_mol": 10.8}
{"c1_c2_n5_o6_angle_degrees": -60, "relative_energy_kj_per_mol": 13.2}
{"c1_c2_n5_o6_angle_degrees": -30, "relative_energy_kj_per_mol": 5.0}
{"c1_c2_n5_o6_angle_degrees": 0, "relative_energy_kj_per_mol": 0.0}
{"c1_c2_n5_o6_angle_degrees": 30, "relative_energy_kj_per_mol": 2.9}
{"c1_c2_n5_o6_angle_degrees": 60, "relative_energy_kj_per_mol": 5.7}
{"c1_c2_n5_o6_angle_degrees": 90, "relative_energy_kj_per_mol": 5.2}
{"c1_c2_n5_o6_angle_degrees": 120, "relative_energy_kj_per_mol": 5.7}
{"c1_c2_n5_o6_angle_degrees": 150, "relative_energy_kj_per_mol": 6.3}
{"c1_c2_n5_o6_angle_degrees": 180, "relative_energy_kj_per_mol": 5.8}

N#C/C=C/c1ccc(N)cc1:

{"c3_c4_c5_c6_angle_degrees": -150, "relative_energy_kj_per_mol": 2.7}
{"c3_c4_c5_c6_angle_degrees": -120, "relative_energy_kj_per_mol": 13.1}
{"c3_c4_c5_c6_angle_degrees": -90, "relative_energy_kj_per_mol": 21.6}
{"c3_c4_c5_c6_angle_degrees": -60, "relative_energy_kj_per_mol": 13.3}
{"c3_c4_c5_c6_angle_degrees": -30, "relative_energy_kj_per_mol": 2.7}
{"c3_c4_c5_c6_angle_degrees": 0, "relative_energy_kj_per_mol": 0.0}
{"c3_c4_c5_c6_angle_degrees": 30, "relative_energy_kj_per_mol": 2.7}
{"c3_c4_c5_c6_angle_degrees": 60, "relative_energy_kj_per_mol": 13.3}
{"c3_c4_c5_c6_angle_degrees": 90, "relative_energy_kj_per_mol": 21.6}
{"c3_c4_c5_c6_angle_degrees": 120, "relative_energy_kj_per_mol": 13.1}
{"c3_c4_c5_c6_angle_degrees": 150, "relative_energy_kj_per_mol": 2.7}
{"c3_c4_c5_c6_angle_degrees": 180, "relative_energy_kj_per_mol": 0.0}

C#CCCS:

{"c2_c3_c4_s5_angle_degrees": -150, "relative_energy_kj_per_mol": 7.9}
{"c2_c3_c4_s5_angle_degrees": -120, "relative_energy_kj_per_mol": 16.1}
{"c2_c3_c4_s5_angle_degrees": -90, "relative_energy_kj_per_mol": 6.0}
{"c2_c3_c4_s5_angle_degrees": -60, "relative_energy_kj_per_mol": 0.0}
{"c2_c3_c4_s5_angle_degrees": -30, "relative_energy_kj_per_mol": 13.5}
{"c2_c3_c4_s5_angle_degrees": 0, "relative_energy_kj_per_mol": 25.4}
{"c2_c3_c4_s5_angle_degrees": 30, "relative_energy_kj_per_mol": 13.5}
{"c2_c3_c4_s5_angle_degrees": 60, "relative_energy_kj_per_mol": 0.0}
{"c2_c3_c4_s5_angle_degrees": 90, "relative_energy_kj_per_mol": 6.0}
{"c2_c3_c4_s5_angle_degrees": 120, "relative_energy_kj_per_mol": 16.1}
{"c2_c3_c4_s5_angle_degrees": 150, "relative_energy_kj_per_mol": 7.9}
{"c2_c3_c4_s5_angle_degrees": 180, "relative_energy_kj_per_mol": 1.3}